Conformers, computed (gas phase, atoms numbered as in the SMILES, hydrogens last, ±0.004 eV):

CC(=O)NCNS(=O)(=O)CS(C)(=O)=O

| conformer | shape | energy above the lowest (eV) |
| --- | --- | --- |
| 1 | C1-C2-N4-C5 178°; C2-N4-C5-N6 -62°; N4-C5-N6-S7 -97°; C5-N6-S7-O8 -173°; N6-S7-C10-S11 -86°; hydrogen bond N4-H···O13 2.06 Å | 0.000 |
| 2 | C1-C2-N4-C5 -177°; C2-N4-C5-N6 61°; N4-C5-N6-S7 99°; C5-N6-S7-O8 38°; N6-S7-C10-S11 85°; hydrogen bond N4-H···O13 2.07 Å | 0.002 |
| 3 | C1-C2-N4-C5 173°; C2-N4-C5-N6 -62°; N4-C5-N6-S7 -113°; C5-N6-S7-O8 -27°; N6-S7-C10-S11 -78°; hydrogen bond N4-H···O14 2.12 Å | 0.008 |
| 4 | C1-C2-N4-C5 -173°; C2-N4-C5-N6 86°; N4-C5-N6-S7 85°; C5-N6-S7-O8 -32°; N6-S7-C10-S11 64°; hydrogen bond N6-H···O14 2.25 Å | 0.112 |
| 5 | C1-C2-N4-C5 -166°; C2-N4-C5-N6 97°; N4-C5-N6-S7 -59°; C5-N6-S7-O8 -168°; N6-S7-C10-S11 -59° | 0.188 |

O=C[C@@H](/C=C/C(F)(F)F)[N+](=O)[O-]

| conformer | shape | energy above the lowest (eV) |
| --- | --- | --- |
| 1 | O1-C2-C3-C4 93°; C2-C3-C4-C5 -112°; C4-C5-C6-F7 120°; C2-C3-N10-O11 -59° | 0.000 |
| 2 | O1-C2-C3-C4 78°; C2-C3-C4-C5 116°; C4-C5-C6-F7 123°; C2-C3-N10-O11 -47° | 0.009 |
| 3 | O1-C2-C3-C4 79°; C2-C3-C4-C5 -30°; C4-C5-C6-F7 -2°; C2-C3-N10-O11 45° | 0.026 |
| 4 | O1-C2-C3-C4 87°; C2-C3-C4-C5 -39°; C4-C5-C6-F7 -121°; C2-C3-N10-O11 108° | 0.035 |

C#CCNC(=O)NCC(N)=O

| conformer | shape | energy above the lowest (eV) |
| --- | --- | --- |
| 1 | C2-C3-N4-C5 89°; C3-N4-C5-O6 13°; N4-C5-N7-C8 -174°; C5-N7-C8-C9 80°; N7-C8-C9-N10 -72°; hydrogen bond N10-H···O6 2.04 Å | 0.000 |
| 2 | C2-C3-N4-C5 -178°; C3-N4-C5-O6 9°; N4-C5-N7-C8 -175°; C5-N7-C8-C9 80°; N7-C8-C9-N10 -71°; hydrogen bond N10-H···O6 2.04 Å | 0.002 |
| 3 | C2-C3-N4-C5 -174°; C3-N4-C5-O6 -8°; N4-C5-N7-C8 176°; C5-N7-C8-C9 -80°; N7-C8-C9-N10 71°; hydrogen bond N10-H···O6 2.03 Å | 0.004 |

COc1cnccc1OC(F)(F)F

| conformer | shape | energy above the lowest (eV) |
| --- | --- | --- |
| 1 | C1-O2-C3-C4 -1°; C7-C8-O9-C10 85°; C8-O9-C10-F11 56° | 0.000 |
| 2 | C1-O2-C3-C4 0°; C7-C8-O9-C10 0°; C8-O9-C10-F11 -180° | 0.000 |
| 3 | C1-O2-C3-C4 -2°; C7-C8-O9-C10 119°; C8-O9-C10-F11 109° | 0.060 |
| 4 | C1-O2-C3-C4 108°; C7-C8-O9-C10 1°; C8-O9-C10-F11 60° | 0.078 |

C#CCC[SiH2]Br

| conformer | shape | energy above the lowest (eV) |
| --- | --- | --- |
| 1 | C2-C3-C4-Si5 -61°; C3-C4-Si5-Br6 -55° | 0.000 |
| 2 | C2-C3-C4-Si5 179°; C3-C4-Si5-Br6 61° | 0.009 |
| 3 | C2-C3-C4-Si5 56°; C3-C4-Si5-Br6 164° | 0.023 |
| 4 | C2-C3-C4-Si5 180°; C3-C4-Si5-Br6 -180° | 0.039 |
| 5 | C2-C3-C4-Si5 59°; C3-C4-Si5-Br6 -94° | 0.070 |

C=C[C@@]12CCN[C@@](C=O)(S(=O)(=O)N[C@@]3(F)CCNS3)C[C@H]1C2

| conformer | shape | energy above the lowest (eV) |
| --- | --- | --- |
| 1 | C1-C2-C3-C4 169°; N6-C7-C8-O9 5°; N6-C7-S10-O11 179°; C7-S10-N13-C14 114°; S10-N13-C14-F15 -67°; hydrogen bond N6-H···O12 2.25 Å | 0.000 |
| 2 | C1-C2-C3-C4 7°; N6-C7-C8-O9 -148°; N6-C7-S10-O11 -75°; C7-S10-N13-C14 -129°; S10-N13-C14-F15 -72° | 0.041 |
| 3 | C1-C2-C3-C4 172°; N6-C7-C8-O9 -122°; N6-C7-S10-O11 -82°; C7-S10-N13-C14 82°; S10-N13-C14-F15 -58°; hydrogen bond N6-H···O12 2.26 Å | 0.056 |
| 4 | C1-C2-C3-C4 176°; N6-C7-C8-O9 -134°; N6-C7-S10-O11 48°; C7-S10-N13-C14 -120°; S10-N13-C14-F15 -178° | 0.057 |
| 5 | C1-C2-C3-C4 134°; N6-C7-C8-O9 -161°; N6-C7-S10-O11 65°; C7-S10-N13-C14 -135°; S10-N13-C14-F15 -70° | 0.112 |